**Enthalpies of isomers of C8H11NO2, computed (isolated molecules, 298.15 K, ±2 kJ/mol)**

isomer: ΔH relative to the lowest isomer listed (kJ/mol)
- C=C(CCO)CO/C=C\C#N: 140
- C=CN1CC[C@H](C=O)CC1=O: 0